**Geometry of O=C(F)[C@]1(/C=C\c2cnn[nH]2)CC[C@](O)([C@@H](O)OC(F)(F)F)CS1, C12H13F4N3O4S, calculated (isolated molecules, Å, at the energy minimum)**

Rotational constants (GHz): 0.334, 0.139, 0.112

37
O=C(F)[C@]1(/C=C\c2cnn[nH]2)CC[C@](O)([C@@H](O)OC(F)(F)F)CS1
O 0.256 3.340 -1.140
C 0.844 2.453 -1.653
F 1.153 2.515 -2.968
C 1.274 1.116 -1.068
C 2.702 0.822 -1.467
C 3.438 -0.275 -1.218
C 3.180 -1.519 -0.517
C 3.978 -2.647 -0.507
N 3.397 -3.604 0.253
N 2.275 -3.130 0.726
N 2.136 -1.884 0.266
C 0.291 0.065 -1.633
C -1.145 0.220 -1.145
C -1.285 0.121 0.369
O -0.780 -1.156 0.753
C -2.772 0.158 0.745
O -3.495 -0.846 0.147
O -2.790 0.010 2.182
C -3.800 0.620 2.830
F -3.699 0.326 4.113
F -4.997 0.245 2.394
F -3.737 1.951 2.698
C -0.537 1.256 1.061
S 1.239 1.206 0.749
H 3.195 1.600 -2.034
H 4.439 -0.255 -1.631
H 4.917 -2.809 -1.005
H 1.335 -1.339 0.559
H 0.314 0.143 -2.720
H 0.660 -0.926 -1.386
H -1.558 1.182 -1.459
H -1.755 -0.554 -1.607
H -0.883 -1.244 1.708
H -3.231 1.107 0.475
H -2.985 -1.661 0.237
H -0.942 2.219 0.752
H -0.633 1.173 2.143